## Enthalpies of homolysis (computed, gas phase, 298.15 K, some bonds left out, ±0.5 kcal/mol)

### OCc1c[nH]c(-c2ccccc2)n1

bond: radicals formed; enthalpy of homolysis (kcal/mol)
C-H: O[CH]c1c[nH]c(-c2ccccc2)n1 + hydrogen atom, [H]; 83.2
C-O: hydroxyl radical, [OH] + [CH2]c1c[nH]c(-c2ccccc2)n1; 83.3
N-H: OCC1=C[N]C(c2ccccc2)=N1 + hydrogen atom, [H]; 86.8
O-H: [O]Cc1c[nH]c(-c2ccccc2)n1 + hydrogen atom, [H]; 105.5
C-C: [CH2]O + [c]1c[nH]c(-c2ccccc2)n1; 106.2
C-H: OCc1c[nH]c(-c2[c]cccc2)n1 + hydrogen atom, [H]; 111.4
C-H: OCc1c[nH]c(-c2c[c]ccc2)n1 + hydrogen atom, [H]; 112.8
C-H: OCc1c[nH]c(-c2cc[c]cc2)n1 + hydrogen atom, [H]; 113.1
C-H: OCc1[c][nH]c(-c2ccccc2)n1 + hydrogen atom, [H]; 120.7
C-C: OCc1c[nH][c]n1 + phenyl radical, [c]1ccccc1; 124.8

### CC(=O)C=C(O)C(=O)O

C-C: methyl radical, [CH3] + O=[C]C=C(O)C(=O)O; 91.1
C-H: [CH2]C(=O)C=C(O)C(=O)O + hydrogen atom, [H]; 95.9
O-H: CC(=O)C=C([O])C(=O)O + hydrogen atom, [H]; 97.4
C-C: acetyl radical, C[C]=O + [CH]=C(O)C(=O)O; 104.3
C-O: CC(=O)C=C(O)[C]=O + hydroxyl radical, [OH]; 110.8
O-H: CC(=O)C=C(O)C([O])=O + hydrogen atom, [H]; 111.4
C-H: CC(=O)[C]=C(O)C(=O)O + hydrogen atom, [H]; 113.1
C-O: CC(=O)C=[C]C(=O)O + hydroxyl radical, [OH]; 119.7